# Electron affinities of radicals (computed, isolated molecules, 298.15 K, ±0.5 kcal/mol)

radical,anion,electron affinity (kcal/mol)
C=CC1CCCCC1[NH],C=CC1CCCCC1[NH-],22.6
C=CC1CCCC[C]1C(N)=O,C=CC1CCCC[C-]1C(N)=O,34.3
C=CC1CCCC[C]1C(=O)OC,C=CC1CCCC[C-]1C(=O)OC,35.9
C=CC1CCCC[C]1C(C)=O,C=CC1CCCC[C-]1C(C)=O,37.8
[CH2]C(=O)C1CCCCC1C=C,C=CC1CCCCC1C([CH2-])=O,46.3
C=CC1CCCCC1C([NH])=O,C=CC1CCCCC1C([NH-])=O,67.4
[C]#CC1CCCCC1c1ccccc1,[C-]#CC1CCCCC1c1ccccc1,71.9
[C]#CC1CCCCC1SC,[C-]#CC1CCCCC1SC,73.0